# Reaction thermochemistry (computed, gas phase, 298.15 K, machine-learned potential, ±2 kJ/mol)

reaction,type,reaction enthalpy (kJ/mol),ΔG (kJ/mol)
O=C=CCC(F)F + chlorine (ClCl) = O=C=CCC(F)(F)Cl + hydrogen chloride (Cl),chlorination of a saturated carbon,-125,-121
O=C=CCC1CC1 + hydrogen ([H][H]) = CCCCC=C=O,opening of the three-membered ring with hydrogen,-151,-119
O=C=CCC1CO1 + chlorine (ClCl) = O=C=CCC1(Cl)CO1 + hydrogen chloride (Cl),chlorination of a saturated carbon,-134,-131
O=C=CCCC(=O)O + chlorine (ClCl) = O=C=CCC(Cl)C(=O)O + hydrogen chloride (Cl),chlorination of a saturated carbon,-108,-106